# Calculated enthalpies of isomers (isolated molecules, 298.15 K, ±0.3 kcal/mol)

## C19H32Cl2N2O

isomer: relative enthalpy (kcal/mol)
CC[C@@]1(C#C[C@@]2(N(C)C)C[C@@H](Cl)CC[C@@]2(O)NC)CCC[C@@H](Cl)C1: 9.7
CC[C@@]1(C#C[C@]2(N(C)C)C[C@@H](Cl)CC[C@]2(O)NC)CCC[C@@H](Cl)C1: 6.4
CC[C@@]1(C#C[C@@]2(N(C)C)C[C@H](Cl)CC[C@]2(O)NC)CCC[C@H](Cl)C1: 0.0

## C4H5BrO

CO[C@@H]1C=C1Br: 60.7
C=C(Br)[C@@H]1CO1: 31.8
OC1=C[C@@H](Br)C1: 19.7
C/C(Br)=C/C=O: 5.2
O=C(Br)C1CC1: 3.3
C=CCC(=O)Br: 0.0